## Calculated geometry (gas phase, Å, at the energy minimum)

### CS[C@]1(P(C)C)CC[C@]1(N[C@@H](N)C(C)C)C(=O)[C@@H](C#N)NC(C)=O, C16H29N4O2PS

Rotational constants (GHz): 0.250, 0.200, 0.136

53
CS[C@]1(P(C)C)CC[C@]1(N[C@@H](N)C(C)C)C(=O)[C@@H](C#N)NC(C)=O
H -0.2990 -1.3968 -2.9994
H -0.0712 -0.4949 2.2348
H -0.9614 -4.1876 1.8432
C -3.0879 -1.3018 2.0528
H 2.4776 4.1086 0.3977
C -2.8679 1.9342 0.5349
N -3.3743 2.9227 0.2142
H -3.5929 -3.1572 1.1538
H -0.6181 3.5920 0.3817
H -5.0013 -2.1902 1.6026
H 1.8588 -2.0380 1.7829
C 0.5256 2.3543 -0.7760
C 2.7747 3.5053 -0.4627
N -0.0315 2.7765 0.4986
H 2.8664 -3.8288 -2.1231
H 1.1476 0.7989 2.0512
C 0.9742 4.5842 -1.8414
H -0.3226 2.3259 -1.4741
H 1.5707 -4.0831 -0.9336
H 0.7074 3.0044 1.1522
H -0.1914 -3.0987 -2.5037
C -2.2249 0.6690 0.9117
C 1.5938 3.2670 -1.3943
H 2.6295 -0.7702 0.8066
H 0.8383 -2.4800 -3.8157
C -4.0019 -2.4894 1.9129
S -0.5933 -2.5944 0.1889
H 0.1397 4.4239 -2.5245
H -0.1604 -2.7913 2.5680
N 1.0971 1.0295 -0.5736
N -3.2187 -0.3686 1.0609
H 0.7811 -3.9910 1.6191
C 1.6774 -1.1918 1.1278
H 3.1891 2.5660 -0.1016
O -2.2998 -1.1709 2.9716
C -0.1627 -3.4593 1.7104
C 0.3772 -2.2396 -2.8578
H 3.5598 4.0548 -0.9810
C 0.2582 0.0660 0.1309
H 1.4224 0.6519 -1.4559
C 2.3688 -3.4092 -1.2494
H 0.6052 5.1505 -0.9843
C -1.2139 0.2748 -0.1947
C 0.7152 -0.0886 1.5992
P 1.7046 -1.7595 -1.6911
H -1.7295 0.7966 1.8697
H -4.0488 -3.0123 2.8619
C 0.7771 -1.4105 -0.1171
H 3.1074 -3.3125 -0.4542
H 1.9589 2.7425 -2.2843
O -1.6237 0.1412 -1.3253
H 1.7125 5.2047 -2.3480
H -3.7193 -0.6289 0.2266

### CS[C@]1(P(C)C)CC[C@H]2CCCC[C@H]2C1, C13H25PS

Rotational constants (GHz): 0.732, 0.350, 0.316

40
CS[C@]1(P(C)C)CC[C@H]2CCCC[C@H]2C1
H -1.5148 0.2816 2.6584
C -1.5495 1.3673 2.5339
H -0.2200 2.9805 2.0700
H 2.0738 -2.4426 -2.8633
C -0.2677 -3.1613 -0.0144
C -0.9200 1.7187 -0.3338
C -2.6310 1.7248 1.5204
S 2.4839 0.1578 -1.3327
H -2.7263 2.8139 1.4706
H 1.3093 -0.2984 1.4037
H 3.2546 0.8063 0.8684
H 3.5835 -0.9163 0.5236
H 0.3031 1.7975 -2.0941
H 4.5549 0.3521 -0.2452
C -0.1466 -0.2712 -1.7367
C 0.1917 1.4025 0.6774
H -0.3460 -0.6611 0.9873
H -1.7940 1.7834 3.5124
C 0.5280 -0.0878 0.6691
C -0.5368 1.2087 -1.7221
H -1.0254 -0.8853 -1.5234
H -0.1802 -4.2452 -0.0959
H 1.5591 -4.0438 -2.3312
C -0.1888 1.8867 2.0775
P 1.3399 -2.4380 -0.5529
C 3.5607 0.0892 0.1091
H -3.5986 1.3360 1.8416
H -2.2787 0.1000 0.1595
C -2.2781 1.1936 0.1349
H 0.3403 -2.8395 -2.7798
H -0.4648 -2.9267 1.0300
H -3.0414 1.4864 -0.5899
H 0.1898 -0.5438 -2.7386
H 0.5875 1.5983 2.7908
H 1.0885 1.9423 0.3578
C 1.3111 -2.9831 -2.3051
H -1.1138 -2.8402 -0.6237
H -1.3685 1.3630 -2.4143
C 0.9379 -0.6165 -0.7092
H -1.0066 2.8100 -0.3902

### CS[C@]1(P(C)C)CC[C@@H]2CCCC[C@H]2C1, C13H25PS

Rotational constants (GHz): 0.831, 0.301, 0.287

40
CS[C@]1(P(C)C)CC[C@@H]2CCCC[C@H]2C1
H 0.1308 1.9513 0.4192
H -4.4332 1.4882 -2.2228
C -0.3683 -1.9047 -0.1515
H -3.5273 -0.0298 -2.3302
H -0.3456 -2.8464 -0.7057
H 0.6081 -0.1568 1.7023
C 1.0455 -1.3570 -0.0074
H 3.8217 -1.6608 -0.1149
H 2.9880 -0.5524 2.5997
H 2.8436 0.7542 -0.1536
H 1.4574 -1.1913 -1.0142
H -1.9750 2.6672 1.5921
H -0.9813 -0.8233 -1.9041
H -0.4737 2.3609 -2.6855
H -1.2609 0.8629 -3.2335
H -0.7311 1.8161 2.5525
C -1.7701 1.8092 2.2287
H -2.0524 2.4282 -3.4550
C 3.3720 -1.7760 0.8761
H -4.2992 0.4532 -0.8004
H -0.7618 -2.1286 0.8429
H 1.9817 -3.2882 0.1928
C -1.3035 -0.9274 -0.8635
H -2.4143 1.8518 3.1039
C 0.1248 0.9679 -0.0571
C -1.3130 0.4682 -0.2276
C 3.3510 -0.4210 1.5759
C 1.0250 -0.0006 0.6993
H 0.5478 1.1092 -1.0583
C -1.4256 1.8422 -2.7819
H 1.5392 -2.5309 1.7147
H 3.9987 -2.4783 1.4281
H 4.3609 -0.0141 1.6475
P -2.2925 1.7646 -1.1577
H -2.3157 -1.3348 -0.8833
H 2.4056 1.5152 1.3680
S -2.1844 0.2768 1.3789
C -3.7712 0.8124 -1.6822
C 2.4373 0.5562 0.8448
C 1.9609 -2.3332 0.7232